## Calculated bonds broken and formed (gas phase, 298.15 K, bond dissociation enthalpies in kJ/mol, ±1.9 kJ/mol)

FC1CC(Cl)CO1 + hydrogen, [H][H] -> ClC1CCOC1 + hydrogen fluoride, F: ΔH -40.5 kJ/mol
  broken: C-F in FC1CC(Cl)CO1 488.3, H-H in hydrogen, [H][H] 435.4
  formed: C-H in ClC1CCOC1 393.9, F-H in hydrogen fluoride, F 570.3

FC1CCOC1 + chlorine, ClCl -> FC1(Cl)CCOC1 + hydrogen chloride, Cl: ΔH -126.3 kJ/mol
  broken: C-H in FC1CCOC1 422.3, Cl-Cl in chlorine, ClCl 242.0
  formed: C-Cl in FC1(Cl)CCOC1 359.5, H-Cl in hydrogen chloride, Cl 431.1

FC1COC(Cc2ccccc2)C1 + water, O -> OCC1CC(F)CO1 + benzene, c1ccccc1: ΔH 56.6 kJ/mol
  broken: C-C in FC1COC(Cc2ccccc2)C1 435.9, O-H in water, O 496.4
  formed: C-O in OCC1CC(F)CO1 404.7, C-H in benzene, c1ccccc1 471.0

FC1COC(F)C1 + ammonia, N -> NC1COC(F)C1 + hydrogen fluoride, F: ΔH -8.5 kJ/mol
  broken: C-F in FC1COC(F)C1 469.3, N-H in ammonia, N 448.6
  formed: C-N in NC1COC(F)C1 356.1, F-H in hydrogen fluoride, F 570.3